**Calculated reaction energies (gas phase, 298.15 K, ±5 kJ/mol)**

reaction: type | heat of reaction (kJ/mol)
- O=C(Nc1cnncn1)N1CC(Br)CCC(Nc2nnns2)C1 + chlorine (ClCl) → O=C(Nc1cnncn1)N1CC(Br)CCC(Nc2nnns2)C1Cl + hydrogen chloride (Cl): chlorination of a saturated carbon | -121.9
- O=C(Nc1cnncn1)N1CC(Br)CCC(Nc2nnns2)C1 + chlorine (ClCl) → O=C(Nc1cnncn1)N1CC(Nc2nnns2)CCC(Br)C1Cl + hydrogen chloride (Cl): chlorination of a saturated carbon | -116.8
- O=C(Nc1cnncn1)N1CC(Br)CCC(Nc2nnns2)C1 + ammonia (N) → NC1CCC(Nc2nnns2)CN(C(=O)Nc2cnncn2)C1 + hydrogen bromide (Br): exchange of bromine for amino | 7.4
- O=C(Nc1cnncn1)N1CC(Br)CCC(Nc2nnns2)C1 + nitric acid (O[N+](=O)[O-]) → O=C(Nc1ncnnc1[N+](=O)[O-])N1CC(Br)CCC(Nc2nnns2)C1 + water (O): nitration of the aromatic ring with nitric acid | -96.6